**Computed isomers (gas phase, 298.15 K)**

**C7H8FNO2 (±0.9 kJ/mol)**

isomer	ΔH relative to the lowest isomer listed (kJ/mol)
N#CCC(=O)/C=C\[C@@H](O)CF	4.7
N#CCC(=O)/C=C/[C@@H](O)CF	0.0

**C6H9N3 (±1.7 kJ/mol)**

isomer	ΔH relative to the lowest isomer listed (kJ/mol)
CN(C)c1ccncn1	0.0
C[C@@H]1CNc2[nH]ncc21	83.5

**C9H16NOP (±0.9 kJ/mol)**

isomer	ΔH relative to the lowest isomer listed (kJ/mol)
C=C[C@@H](N/C=C\P(C)C)C(C)=O	9.4
C=C[C@@H](N/C=C/P(C)C)C(C)=O	0.0

**C11H17ClF3NO3 (±1.2 kJ/mol)**

isomer	ΔH relative to the lowest isomer listed (kJ/mol)
C[C@@H]1C[C@H](F)[C@@H]2CO[C@@H](Cl)[C@@](C)(C(F)(F)NO)[C@@H]2O1	10.1
C[C@@H]1C[C@H](F)[C@@H]2CO[C@H](Cl)[C@@](C)(C(F)(F)NO)[C@H]2O1	4.6
C[C@@H]1C[C@@H](F)[C@H]2CO[C@H](Cl)[C@@](C)(C(F)(F)NO)[C@H]2O1	7.7
C[C@@H]1C[C@H](F)[C@@H]2CO[C@@H](Cl)[C@](C)(C(F)(F)NO)[C@H]2O1	0.0

**C5H9N3O (±1.7 kJ/mol)**

isomer	ΔH relative to the lowest isomer listed (kJ/mol)
Nc1cc(CCO)[nH]n1	0.0
COc1cc(CN)[nH]n1	49.7

**C13H18O (±1 kJ/mol)**

isomer	ΔH relative to the lowest isomer listed (kJ/mol)
CC(C)c1cccc(/C=C\CCO)c1	7.4
CC(C)c1cccc(/C=C/CCO)c1	0.0

**C12H24N2O2 (±1.1 kJ/mol)**

isomer	ΔH relative to the lowest isomer listed (kJ/mol)
CN[C@@H]1C[C@@H](CO)[C@@]2(O)NCCCC[C@@H]2C1	11.2
CN[C@@H]1C[C@@H](CO)[C@]2(O)NCCCC[C@@H]2C1	18.9
CN[C@@H]1C[C@@H](CO)[C@]2(O)NCCCC[C@H]2C1	0.0
CN[C@@H]1C[C@H](CO)[C@@]2(O)NCCCC[C@H]2C1	2.3

**C10H13NOSi (±2 kJ/mol)**

isomer	ΔH relative to the lowest isomer listed (kJ/mol)
Cc1ccc(CO[SiH2]CC#N)cc1	0.0
COc1ccc(C[SiH2]CC#N)cc1	122.4
N#Cc1ccc(C[SiH2]CCO)cc1	99.4
O=C1[C@H]([SiH3])CC[C@@H]1c1ccncc1	119.4
COC[SiH2]Cc1ccc(C#N)cc1	158.1
Cc1ccc([SiH2]OCCC#N)cc1	11.6
O=C1N[C@@H]([SiH3])[C@@H]1Cc1ccccc1	143.0
COc1ccc([SiH2]CCC#N)cc1	142.4